Computed effects of one substituent (gas phase, 298.15 K, ±0.6 kcal/mol)

Addition of hydrogen cyanide to the carbonyl group with C#N

| substituent | molecule | product | reaction enthalpy (kcal/mol) |
| --- | --- | --- | --- |
| ethyl | CCC(=O)c1cccc(CC)c1 | CCc1cccc(C(O)(C#N)CC)c1 | -8.8 |
| methoxy | CCC(=O)c1cccc(OC)c1 | CCC(O)(C#N)c1cccc(OC)c1 | -8.5 |
| cyclopropyl | CCC(=O)c1cccc(C2CC2)c1 | CCC(O)(C#N)c1cccc(C2CC2)c1 | -7.6 |
| acetoxy | CCC(=O)c1cccc(OC(C)=O)c1 | CCC(O)(C#N)c1cccc(OC(C)=O)c1 | -9.0 |
| fluoro | CCC(=O)c1cccc(F)c1 | CCC(O)(C#N)c1cccc(F)c1 | -8.4 |

Bond dissociation enthalpy

| substituent | molecule | product | bond dissociation enthalpy (kcal/mol) |
| --- | --- | --- | --- |
| benzyl | CSc1cccnc1Cc1ccccc1 | CSc1c[c]cnc1Cc1ccccc1 + [H] | 113.1 |
| methoxycarbonyl | COC(=O)c1ncccc1SC | COC(=O)c1nc[c]cc1SC + [H] | 113.1 |
| nitro | CSc1cccnc1[N+](=O)[O-] | CSc1c[c]cnc1[N+](=O)[O-] + [H] | 114.0 |
| cyano | CSc1cccnc1C#N | CSc1c[c]cnc1C#N + [H] | 113.5 |
| ethyl | CCc1ncccc1SC | CCc1nc[c]cc1SC + [H] | 113.1 |